**Calculated geometry and vibrations (gas phase, Å, at the energy minimum)**

**O=C[C@@H](CC(F)(F)F)c1ccco1, C8H7F3O2**

20
O=C[C@@H](CC(F)(F)F)c1ccco1
O -2.3310 -1.3328 1.6535
C -1.3977 -1.5564 0.9275
C -0.8463 -0.5638 -0.0872
C -1.5842 0.7660 0.0209
C -1.3280 1.6839 -1.1411
F -2.0830 2.7847 -1.0545
F -0.0542 2.0839 -1.2150
F -1.6222 1.0944 -2.3116
C 0.6288 -0.4729 0.0905
C 1.6887 -0.8800 -0.6503
C 2.8593 -0.5317 0.0989
C 2.4155 0.0544 1.2353
O 1.0552 0.0959 1.2537
H -0.8630 -2.5212 0.9564
H -1.0171 -1.0119 -1.0707
H -1.3015 1.2876 0.9329
H -2.6559 0.5842 0.0633
H 1.6420 -1.3511 -1.6162
H 3.8861 -0.6912 -0.1762
H 2.9083 0.4782 2.0900

Vibrational wavenumbers, cm⁻¹: 24, 45, 63, 70, 140, 151, 206, 216, 305, 367, 380, 465, 540, 553, 607, 611, 669, 702, 726, 754, 825, 859, 883, 884, 900, 930, 962, 1028, 1036, 1086, 1102, 1158, 1181, 1187, 1229, 1269, 1276, 1296, 1305, 1348, 1411, 1420, 1430, 1480, 1549, 1644, 1785, 2949, 3049, 3094, 3148, 3260, 3271, 3295
Zero-point energy: 372 kJ/mol
Entropy at 298.15 K (vibrations below 60 cm^-1 counted as 60): 456.5 J/(mol K)
Rotational constants (GHz): 1.042, 0.634, 0.474

**C=C[C@@H](C#N)S/C=C/[SiH3], C6H9NSSi**

18
C=C[C@@H](C#N)S/C=C/[SiH3]
C -2.1791 0.3224 1.4214
C -0.9906 0.6606 1.9143
C 0.1414 -0.2943 2.1596
C -0.2307 -1.6875 1.9189
N -0.5465 -2.7759 1.6881
S 1.6197 0.1535 1.1788
C 0.9783 -0.0475 -0.4393
C 1.4835 0.5873 -1.5050
Si 0.8548 0.2443 -3.2144
H -2.9361 1.0746 1.2587
H -2.4247 -0.7025 1.1780
H -0.7560 1.6912 2.1464
H 0.4910 -0.2077 3.1897
H 0.1796 -0.7764 -0.5326
H 2.2784 1.3094 -1.3418
H 1.9214 -0.3125 -4.0689
H -0.2518 -0.7256 -3.1069
H 0.3673 1.4867 -3.8450

Vibrational wavenumbers, cm⁻¹: 40, 48, 62, 111, 138, 152, 176, 200, 256, 302, 335, 402, 504, 580, 628, 628, 640, 768, 784, 802, 843, 918, 946, 952, 959, 975, 983, 987, 1010, 1120, 1199, 1222, 1312, 1321, 1334, 1453, 1596, 1686, 2250, 2252, 2259, 2291, 3072, 3133, 3147, 3154, 3184, 3251
Zero-point energy: 337 kJ/mol
Entropy at 298.15 K (vibrations below 60 cm^-1 counted as 60): 451.1 J/(mol K)
Rotational constants (GHz): 1.671, 0.605, 0.579

**C=C[C@@H](C#N)S/C=C\[SiH3], C6H9NSSi**

18
C=C[C@@H](C#N)S/C=C\[SiH3]
C 0.5784 -2.1462 -1.5154
C -0.4646 -1.7892 -0.7711
C -0.4543 -1.6924 0.7269
C 0.7882 -2.1861 1.3179
N 1.7968 -2.5501 1.7512
S -0.7853 0.0191 1.2900
C 0.6395 0.8229 0.6574
C 0.5915 2.0709 0.1724
Si -0.9727 3.0525 -0.0811
H 0.4998 -2.1716 -2.5916
H 1.5256 -2.4233 -1.0724
H -1.4043 -1.5044 -1.2261
H -1.2842 -2.2603 1.1502
H 1.5681 0.2713 0.7621
H 1.5445 2.5153 -0.0954
H -1.7128 3.2283 1.1835
H -0.6067 4.3800 -0.6088
H -1.8474 2.3633 -1.0496

Vibrational wavenumbers, cm⁻¹: 19, 53, 82, 92, 118, 141, 166, 230, 284, 342, 399, 436, 515, 579, 633, 638, 647, 707, 726, 782, 833, 916, 943, 958, 958, 967, 978, 984, 1008, 1118, 1171, 1209, 1313, 1332, 1347, 1453, 1589, 1687, 2252, 2253, 2262, 2290, 3073, 3135, 3154, 3154, 3183, 3250
Zero-point energy: 337 kJ/mol
Entropy at 298.15 K (vibrations below 60 cm^-1 counted as 60): 447.6 J/(mol K)
Rotational constants (GHz): 2.119, 0.638, 0.595

**CO[C@@H](C(=O)OC(F)(F)F)c1nnon1, C5H4F3N3O4**

19
CO[C@@H](C(=O)OC(F)(F)F)c1nnon1
C 0.8559 2.2693 -1.4647
O 1.3042 1.3572 -0.4685
C 0.2653 0.6952 0.1727
C -0.3208 -0.4182 -0.6981
O -0.0204 -0.6743 -1.8158
O -1.2953 -1.0654 0.0321
C -1.9713 -2.1032 -0.5680
F -1.1567 -3.0776 -0.9209
F -2.6416 -1.6940 -1.6305
F -2.8255 -2.5593 0.3256
C 0.7925 0.1227 1.4447
N 1.6242 -0.9758 1.5044
N 1.8922 -1.1742 2.7116
O 1.2309 -0.1995 3.4649
N 0.5422 0.6011 2.6233
H 0.1779 3.0054 -1.0261
H 0.3624 1.7478 -2.2833
H 1.7425 2.7710 -1.8358
H -0.5584 1.3717 0.4324

Vibrational wavenumbers, cm⁻¹: 29, 37, 44, 84, 98, 117, 136, 152, 198, 243, 296, 354, 377, 393, 435, 448, 555, 589, 640, 667, 670, 679, 760, 823, 867, 886, 952, 959, 1028, 1049, 1084, 1156, 1174, 1185, 1233, 1245, 1276, 1302, 1312, 1331, 1370, 1470, 1483, 1500, 1521, 1604, 1878, 3014, 3024, 3108, 3169
Zero-point energy: 299 kJ/mol
Entropy at 298.15 K (vibrations below 60 cm^-1 counted as 60): 493.4 J/(mol K)
Rotational constants (GHz): 0.817, 0.448, 0.333